Computed enthalpies of isomers (gas phase, 298.15 K, ±0.3 kcal/mol)

**C11H13F3N2O4**

isomer: ΔH relative to the lowest isomer listed (kcal/mol)
O=C(Nc1ccoc1)[C@H]1NCOCC[C@@H]1OC(F)(F)F: 3.1
O=C(Nc1ccoc1)[C@H]1NCOCC[C@H]1OC(F)(F)F: 0.0

**C13H9N5O**

N#Cc1ccc(/N=C\c2cnccn2)cc1C(N)=O: 4.9
N#Cc1ccc(/N=C/c2cnccn2)cc1C(N)=O: 0.0